## Enthalpies of homolysis, computed (isolated molecules, 298.15 K, machine-learned potential, ±1.8 kJ/mol)

### Nc1coc(Br)n1

bond,radicals formed,enthalpy of homolysis (kJ/mol)
C-H,Nc1[c]oc(Br)n1 + [H],486
C-N,[NH2] + Brc1n[c]co1,463
N-H,[NH]c1coc(Br)n1 + [H],367
C-Br,Nc1co[c]n1 + [Br],352

### Nc1coc(C2CC2)n1

bond,radicals formed,enthalpy of homolysis (kJ/mol)
C-C,Nc1co[c]n1 + [CH]1CC1,514
C-H,Nc1[c]oc(C2CC2)n1 + [H],481
C-N,[NH2] + [c]1coc(C2CC2)n1,459
C-H,Nc1coc(C2[CH]C2)n1 + [H],456
C-H,Nc1coc([C]2CC2)n1 + [H],414
N-H,[NH]c1coc(C2CC2)n1 + [H],361

### Nc1coc(C=O)n1

bond,radicals formed,enthalpy of homolysis (kJ/mol)
C-H,Nc1[c]oc(C=O)n1 + [H],511
C-N,[NH2] + O=Cc1n[c]co1,464
C-C,Nc1co[c]n1 + [CH]=O,431
C-H,Nc1coc([C]=O)n1 + [H],389
N-H,[NH]c1coc(C=O)n1 + [H],376

### Nc1coc(F)n1

bond,radicals formed,enthalpy of homolysis (kJ/mol)
C-F,Nc1co[c]n1 + [F],551
C-H,Nc1[c]oc(F)n1 + [H],483
C-N,[NH2] + Fc1n[c]co1,465
N-H,[NH]c1coc(F)n1 + [H],364

### Nc1coc(N)n1

bond,radicals formed,enthalpy of homolysis (kJ/mol)
C-N,Nc1co[c]n1 + [NH2],482
C-H,Nc1[c]oc(N)n1 + [H],464
C-N,[NH2] + Nc1n[c]co1,460
N-H,[NH]c1coc(N)n1 + [H],354
N-H,[NH]c1nc(N)co1 + [H],350

### Nc1coc(O)n1

bond,radicals formed,enthalpy of homolysis (kJ/mol)
C-O,Nc1co[c]n1 + [OH],510
C-H,Nc1[c]oc(O)n1 + [H],476
C-N,[NH2] + Oc1n[c]co1,462
N-H,[NH]c1coc(O)n1 + [H],357
O-H,Nc1coc([O])n1 + [H],291